# Reaction energies (calculated, gas phase, 298.15 K, ±0.6 kcal/mol)

reaction,reaction enthalpy (kcal/mol),Gibbs energy of reaction (kcal/mol)
Nc1nccnn1 + ClCl (chlorine) ⇌ Nc1nncc(Cl)n1 + Cl (hydrogen chloride),-30.6,-30.2
Nc1nccnn1 + ClCl (chlorine) ⇌ Nc1ncc(Cl)nn1 + Cl (hydrogen chloride),-27.9,-27.5